Bonds broken and formed, computed (isolated molecules, 298.15 K, bond dissociation enthalpies in kJ/mol, machine-learned potential, ±2 kJ/mol):

C#Cc1cccnc1C(C)(C)C + hydrogen peroxide, OO -> CC(C)(C)c1ncccc1O + hydroxyacetylene, C#CO; broken C-C in C#Cc1cccnc1C(C)(C)C 568.6, O-O in hydrogen peroxide, OO 209.5; formed C-O in CC(C)(C)c1ncccc1O 449.3, C-O in hydroxyacetylene, C#CO 512.3; ΔH 778.1 - 961.6 = -183.5 kJ/mol